Geometry of CCO[C@@H](C(C)=O)[P@@](C)[C@@H]1C[C@@H]2CCCC[C@H](NC)[C@H]2O1, C16H30NO3P, computed (gas phase, Å, at the energy minimum):

Rotational constants (GHz): 0.416, 0.196, 0.165

51
CCO[C@@H](C(C)=O)[P@@](C)[C@@H]1C[C@@H]2CCCC[C@H](NC)[C@H]2O1 C16H30NO3P
H 1.785 4.342 1.474
H -1.953 -0.191 2.092
H -1.415 -0.213 -0.399
H 3.377 -2.328 1.230
C 1.807 4.242 2.557
C -0.887 1.515 -2.216
H 0.607 0.016 -2.619
H 1.857 0.468 3.656
H 3.253 -1.862 2.926
C 2.144 2.825 2.948
C 1.379 0.602 2.677
H -1.364 0.830 -4.193
H -2.361 -4.210 -2.016
H -1.423 1.883 -1.335
H -0.025 -2.399 -1.929
H -2.352 -2.417 -3.154
H 2.555 4.928 2.953
H -1.518 1.225 3.074
O 0.406 -0.965 0.136
N -1.749 -2.671 -0.727
H -2.622 1.780 -3.436
H -2.320 -4.633 -0.312
O 1.132 1.975 2.427
C 1.208 1.008 -0.815
C -1.183 0.551 2.283
C -1.735 -1.548 -2.925
P 2.631 -0.055 1.439
H -3.102 -0.210 -1.903
H -3.430 -0.430 -3.601
C -2.622 -0.298 -2.880
C -1.887 0.995 -3.246
H 0.833 4.525 2.952
H 3.118 2.530 2.547
C -0.949 -1.867 -1.647
H 2.179 2.715 4.037
H -0.992 1.159 1.404
C -0.531 -0.616 -0.902
C 1.627 -0.264 -0.092
C -1.801 -4.079 -1.091
H -0.357 2.373 -2.638
H 2.270 -0.858 -0.760
H -1.322 -2.600 0.189
H 1.783 -2.288 2.030
H 0.790 1.725 -0.106
C 0.123 0.476 -1.751
C 0.059 -0.148 2.762
H -1.037 -1.445 -3.761
H 2.035 1.481 -1.342
H -0.807 -4.523 -1.233
O 0.029 -1.244 3.279
C 2.756 -1.808 1.959